## Enthalpies of isomers (computed, gas phase, 298.15 K, machine-learned potential, ±0.013 eV)

### C17H26N2O4

isomer,ΔH relative to the lowest isomer listed (eV)
C#C[C@H]1CCO[C@H]2O[C@@H](O[C@H](C)C(=O)N[C@@H]3CC[C@@H](C)C3)N[C@H]21,0.000
C#C[C@H]1CCO[C@H]2O[C@H](O[C@H](C)C(=O)N[C@H]3CC[C@@H](C)C3)N[C@@H]21,0.330
C#C[C@H]1CCO[C@H]2O[C@H](O[C@@H](C)C(=O)N[C@@H]3CC[C@H](C)C3)N[C@@H]21,0.349
C#C[C@H]1CCO[C@H]2O[C@@H](O[C@@H](C)C(=O)N[C@H]3CC[C@H](C)C3)N[C@@H]21,0.355

### C11H12O4

isomer,ΔH relative to the lowest isomer listed (eV)
COc1ccc(C/C(O)=C/C(=O)O)cc1,0.000
COc1ccc(C/C(O)=C\C(=O)O)cc1,0.355